## Electron affinities of radicals, computed (gas phase, 298.15 K, ±0.02 eV)

radical          anion             electron affinity (eV)
CN1CCC(C[NH])C1  CN1CCC(C[NH-])C1  0.869
CN1CC[C](C=O)C1  CN1CC[C-](C=O)C1  1.614